## Conformers of C=CCCc1cccc(N)c1, computed (isolated molecules, atoms numbered as in the SMILES, hydrogens last, ±0.1 kcal/mol)

conformer	shape	energy above the lowest (kcal/mol)
1	C1-C2-C3-C4 -118°; C2-C3-C4-C5 -63°; C3-C4-C5-C6 -78°; C8-C9-N10-H22 -156°	0.00
2	C1-C2-C3-C4 118°; C2-C3-C4-C5 179°; C3-C4-C5-C6 -89°; C8-C9-N10-H22 -156°	0.03
3	C1-C2-C3-C4 -117°; C2-C3-C4-C5 -180°; C3-C4-C5-C6 -89°; C8-C9-N10-H22 -27°	0.06
4	C1-C2-C3-C4 -119°; C2-C3-C4-C5 -63°; C3-C4-C5-C6 101°; C8-C9-N10-H22 28°	0.08
5	C1-C2-C3-C4 115°; C2-C3-C4-C5 -68°; C3-C4-C5-C6 -83°; C8-C9-N10-H22 27°	0.21